Effects of one substituent (computed, gas phase, 298.15 K, from a machine-learned potential, ±0.5 kcal/mol)

Bond dissociation enthalpy:

substituent: molecule; product; bond dissociation enthalpy (kcal/mol)
- phenyl: O=CN1CC(c2ccccc2)CC1=O; O=CN1C[C](c2ccccc2)CC1=O + [H]; 84.8
- formyl: O=CC1CC(=O)N(C=O)C1; O=C[C]1CC(=O)N(C=O)C1 + [H]; 88.2
- acetyl: CC(=O)C1CC(=O)N(C=O)C1; CC(=O)[C]1CC(=O)N(C=O)C1 + [H]; 88.9
- cyano: N#CC1CC(=O)N(C=O)C1; N#C[C]1CC(=O)N(C=O)C1 + [H]; 89.9
- carboxy: O=CN1CC(C(=O)O)CC1=O; O=CN1C[C](C(=O)O)CC1=O + [H]; 90.7
- methoxycarbonyl: COC(=O)C1CC(=O)N(C=O)C1; COC(=O)[C]1CC(=O)N(C=O)C1 + [H]; 90.9
- dimethylamino: CN(C)C1CC(=O)N(C=O)C1; CN(C)[C]1CC(=O)N(C=O)C1 + [H]; 90.9
- amino: NC1CC(=O)N(C=O)C1; N[C]1CC(=O)N(C=O)C1 + [H]; 91.5
- carbamoyl: NC(=O)C1CC(=O)N(C=O)C1; NC(=O)[C]1CC(=O)N(C=O)C1 + [H]; 92.2
- acetamido: CC(=O)NC1CC(=O)N(C=O)C1; CC(=O)N[C]1CC(=O)N(C=O)C1 + [H]; 93.6
- nitro: O=CN1CC([N+](=O)[O-])CC1=O; O=CN1C[C]([N+](=O)[O-])CC1=O + [H]; 94.5
- hydroxy: O=CN1CC(O)CC1=O; O=CN1C[C](O)CC1=O + [H]; 95.5
- tert-butyl: CC(C)(C)C1CC(=O)N(C=O)C1; CC(C)(C)[C]1CC(=O)N(C=O)C1 + [H]; 95.9
- methyl: CC1CC(=O)N(C=O)C1; C[C]1CC(=O)N(C=O)C1 + [H]; 96.3
- chloro: O=CN1CC(Cl)CC1=O; O=CN1C[C](Cl)CC1=O + [H]; 96.4
- benzyl: O=CN1CC(Cc2ccccc2)CC1=O; O=CN1C[C](Cc2ccccc2)CC1=O + [H]; 96.6
- ethyl: CCC1CC(=O)N(C=O)C1; CC[C]1CC(=O)N(C=O)C1 + [H]; 96.7
- aminomethyl: NCC1CC(=O)N(C=O)C1; NC[C]1CC(=O)N(C=O)C1 + [H]; 97.1
- H: O=CN1CCCC1=O; O=CN1C[CH]CC1=O + [H]; 98.2
- trifluoromethyl: O=CN1CC(C(F)(F)F)CC1=O; O=CN1C[C](C(F)(F)F)CC1=O + [H]; 99.4

substituent: molecule; product; bond dissociation enthalpy (kcal/mol)
- benzyl: NCOC(=O)c1cccc(Cc2ccccc2)c1; NC[O] + O=[C]c1cccc(Cc2ccccc2)c1; 99.5
- methyl: Cc1cccc(C(=O)OCN)c1; Cc1cccc([C]=O)c1 + NC[O]; 99.5
- methoxy: COc1cccc(C(=O)OCN)c1; COc1cccc([C]=O)c1 + NC[O]; 99.6
- H: NCOC(=O)c1ccccc1; NC[O] + O=[C]c1ccccc1; 99.6
- cyclopropyl: NCOC(=O)c1cccc(C2CC2)c1; NC[O] + O=[C]c1cccc(C2CC2)c1; 99.9
- hydroxymethyl: NCOC(=O)c1cccc(CO)c1; NC[O] + O=[C]c1cccc(CO)c1; 99.9
- fluoro: NCOC(=O)c1cccc(F)c1; NC[O] + O=[C]c1cccc(F)c1; 100.1
- carboxy: NCOC(=O)c1cccc(C(=O)O)c1; NC[O] + O=[C]c1cccc(C(=O)O)c1; 100.3
- trifluoromethyl: NCOC(=O)c1cccc(C(F)(F)F)c1; NC[O] + O=[C]c1cccc(C(F)(F)F)c1; 100.6
- dimethylamino: CN(C)c1cccc(C(=O)OCN)c1; CN(C)c1cccc([C]=O)c1 + NC[O]; 100.8
- cyano: N#Cc1cccc(C(=O)OCN)c1; N#Cc1cccc([C]=O)c1 + NC[O]; 100.9
- ethyl: CCc1cccc(C(=O)OCN)c1; CCc1cccc([C]=O)c1 + NC[O]; 101.0
- phenyl: NCOC(=O)c1cccc(-c2ccccc2)c1; NC[O] + O=[C]c1cccc(-c2ccccc2)c1; 101.2
- ethynyl: C#Cc1cccc(C(=O)OCN)c1; C#Cc1cccc([C]=O)c1 + NC[O]; 101.3
- acetamido: CC(=O)Nc1cccc(C(=O)OCN)c1; CC(=O)Nc1cccc([C]=O)c1 + NC[O]; 101.4
- carbamoyl: NCOC(=O)c1cccc(C(N)=O)c1; NC[O] + NC(=O)c1cccc([C]=O)c1; 101.4
- acetoxy: CC(=O)Oc1cccc(C(=O)OCN)c1; CC(=O)Oc1cccc([C]=O)c1 + NC[O]; 101.4
- chloro: NCOC(=O)c1cccc(Cl)c1; NC[O] + O=[C]c1cccc(Cl)c1; 101.6
- formyl: NCOC(=O)c1cccc(C=O)c1; NC[O] + O=[C]c1cccc(C=O)c1; 101.8
- nitro: NCOC(=O)c1cccc([N+](=O)[O-])c1; NC[O] + O=[C]c1cccc([N+](=O)[O-])c1; 102.3

Loss of hydrogen bromide:

substituent: molecule; product; reaction enthalpy (kcal/mol)
- hydroxy: O=[N+]([O-])CC(O)Br; O=[N+]([O-])C=CO + Br; 9.5
- 2-thienyl: O=[N+]([O-])CC(Br)c1cccs1; O=[N+]([O-])C=Cc1cccs1 + Br; 11.8
- cyano: N#CC(Br)C[N+](=O)[O-]; N#CC=C[N+](=O)[O-] + Br; 12.8
- trifluoromethoxy: O=[N+]([O-])CC(Br)OC(F)(F)F; O=[N+]([O-])C=COC(F)(F)F + Br; 16.3
- H: O=[N+]([O-])CCBr; C=C[N+](=O)[O-] + Br; 16.4
- acetoxy: CC(=O)OC(Br)C[N+](=O)[O-]; CC(=O)OC=C[N+](=O)[O-] + Br; 17.3
- fluoro: O=[N+]([O-])CC(F)Br; O=[N+]([O-])C=CF + Br; 17.9